## Bond dissociation enthalpy by substituent, computed (isolated molecules, 298.15 K, from a machine-learned potential, ±0.5 kcal/mol)

substituent: molecule, product, bond dissociation enthalpy (kcal/mol)
- cyano: N#CCC(=O)c1cccc(O)c1, N#CCC(=O)c1[c]c(O)ccc1 + [H], 112.8
- tert-butyl: CC(C)(C)CC(=O)c1cccc(O)c1, CC(C)(C)CC(=O)c1[c]c(O)ccc1 + [H], 112.9
- mercapto: O=C(CS)c1cccc(O)c1, O=C(CS)c1[c]c(O)ccc1 + [H], 112.9
- amino: NCC(=O)c1cccc(O)c1, NCC(=O)c1[c]c(O)ccc1 + [H], 113.0
- fluoro: O=C(CF)c1cccc(O)c1, O=C(CF)c1[c]c(O)ccc1 + [H], 113.1
- cyclopropyl: O=C(CC1CC1)c1cccc(O)c1, O=C(CC1CC1)c1[c]c(O)ccc1 + [H], 113.2
- acetoxy: CC(=O)OCC(=O)c1cccc(O)c1, CC(=O)OCC(=O)c1[c]c(O)ccc1 + [H], 113.2
- ethynyl: C#CCC(=O)c1cccc(O)c1, C#CCC(=O)c1[c]c(O)ccc1 + [H], 113.2
- ethyl: CCCC(=O)c1cccc(O)c1, CCCC(=O)c1[c]c(O)ccc1 + [H], 113.2
- hydroxymethyl: O=C(CCO)c1cccc(O)c1, O=C(CCO)c1[c]c(O)ccc1 + [H], 113.4
- H: CC(=O)c1cccc(O)c1, CC(=O)c1[c]c(O)ccc1 + [H], 113.4
- acetyl: CC(=O)CC(=O)c1cccc(O)c1, CC(=O)CC(=O)c1[c]c(O)ccc1 + [H], 113.5

- dimethylphosphino: CP(C)C(CO)CC(F)F, [CH2]C(CC(F)F)P(C)C + [OH], 91.1
- cyclopropyl: OCC(CC(F)F)C1CC1, [OH] + [CH2]C(CC(F)F)C1CC1, 94.4
- H: OCCCC(F)F, [OH] + [CH2]CCC(F)F, 94.5
- formyl: O=CC(CO)CC(F)F, [CH2]C(C=O)CC(F)F + [OH], 94.6
- methoxy: COC(CO)CC(F)F, [CH2]C(CC(F)F)OC + [OH], 95.3
- hydroxy: OCC(O)CC(F)F, [OH] + [CH2]C(O)CC(F)F, 96.2

- 4-methoxyphenyl: COc1ccc(C(C=O)CC2CC2)cc1, COc1ccc([CH]CC2CC2)cc1 + [CH]=O, 71.9
- nitro: O=CC(CC1CC1)[N+](=O)[O-], [CH]=O + O=[N+]([O-])[CH]CC1CC1, 77.4
- trifluoromethoxy: O=CC(CC1CC1)OC(F)(F)F, [CH]=O + FC(F)(F)O[CH]CC1CC1, 80.3
- 2-hydroxyethyl: O=CC(CCO)CC1CC1, [CH]=O + OCC[CH]CC1CC1, 82.7
- cyanomethyl: N#CCC(C=O)CC1CC1, N#CC[CH]CC1CC1 + [CH]=O, 83.4
- aminomethyl: NCC(C=O)CC1CC1, NC[CH]CC1CC1 + [CH]=O, 83.6
- H: O=CCCC1CC1, [CH]=O + [CH2]CC1CC1, 83.9